Enthalpies of homolysis, computed (isolated molecules, 298.15 K, some bonds left out, machine-learned potential, ±0.6 kcal/mol)

COC(=O)C(N)C(=O)NCC=O

{"bond": "N-H", "radicals_formed": "COC(=O)C(N)C(=O)[N]CC=O + hydrogen atom ([H])", "enthalpy_of_homolysis_kcal_per_mol": 113.2}
{"bond": "N-H", "radicals_formed": "COC(=O)C([NH])C(=O)NCC=O + hydrogen atom ([H])", "enthalpy_of_homolysis_kcal_per_mol": 102.2}
{"bond": "C-O", "radicals_formed": "methoxy radical (C[O]) + NC([C]=O)C(=O)NCC=O", "enthalpy_of_homolysis_kcal_per_mol": 101.3}
{"bond": "C-H", "radicals_formed": "[CH2]OC(=O)C(N)C(=O)NCC=O + hydrogen atom ([H])", "enthalpy_of_homolysis_kcal_per_mol": 100.5}
{"bond": "C-N", "radicals_formed": "COC(=O)C(N)[C]=O + [NH]CC=O", "enthalpy_of_homolysis_kcal_per_mol": 99.8}
{"bond": "C-N", "radicals_formed": "COC(=O)C(N)C([NH])=O + [CH2]C=O", "enthalpy_of_homolysis_kcal_per_mol": 92.3}
{"bond": "C-H", "radicals_formed": "COC(=O)C(N)C(=O)NC[C]=O + hydrogen atom ([H])", "enthalpy_of_homolysis_kcal_per_mol": 90.7}
{"bond": "C-O", "radicals_formed": "methyl radical ([CH3]) + NC(C([O])=O)C(=O)NCC=O", "enthalpy_of_homolysis_kcal_per_mol": 88.5}
{"bond": "C-H", "radicals_formed": "COC(=O)C(N)C(=O)N[CH]C=O + hydrogen atom ([H])", "enthalpy_of_homolysis_kcal_per_mol": 80.2}
{"bond": "C-N", "radicals_formed": "COC(=O)[CH]C(=O)NCC=O + amino radical ([NH2])", "enthalpy_of_homolysis_kcal_per_mol": 79.1}
{"bond": "C-C", "radicals_formed": "CO[C]=O + N[CH]C(=O)NCC=O", "enthalpy_of_homolysis_kcal_per_mol": 79.0}
{"bond": "C-C", "radicals_formed": "[CH2]NC(=O)C(N)C(=O)OC + formyl radical ([CH]=O)", "enthalpy_of_homolysis_kcal_per_mol": 76.7}
{"bond": "C-H", "radicals_formed": "COC(=O)[C](N)C(=O)NCC=O + hydrogen atom ([H])", "enthalpy_of_homolysis_kcal_per_mol": 72.2}
{"bond": "C-C", "radicals_formed": "COC(=O)[CH]N + O=[C]NCC=O", "enthalpy_of_homolysis_kcal_per_mol": 69.4}

COC(=O)C(N)C(=O)NCCl

{"bond": "N-H", "radicals_formed": "COC(=O)C(N)C(=O)[N]CCl + hydrogen atom ([H])", "enthalpy_of_homolysis_kcal_per_mol": 112.8}
{"bond": "N-H", "radicals_formed": "COC(=O)C([NH])C(=O)NCCl + hydrogen atom ([H])", "enthalpy_of_homolysis_kcal_per_mol": 102.4}
{"bond": "C-O", "radicals_formed": "methoxy radical (C[O]) + NC([C]=O)C(=O)NCCl", "enthalpy_of_homolysis_kcal_per_mol": 101.5}
{"bond": "C-H", "radicals_formed": "[CH2]OC(=O)C(N)C(=O)NCCl + hydrogen atom ([H])", "enthalpy_of_homolysis_kcal_per_mol": 100.2}
{"bond": "C-N", "radicals_formed": "COC(=O)C(N)[C]=O + [NH]CCl", "enthalpy_of_homolysis_kcal_per_mol": 98.8}
{"bond": "C-N", "radicals_formed": "COC(=O)C(N)C([NH])=O + [CH2]Cl", "enthalpy_of_homolysis_kcal_per_mol": 97.9}
{"bond": "C-H", "radicals_formed": "COC(=O)C(N)C(=O)N[CH]Cl + hydrogen atom ([H])", "enthalpy_of_homolysis_kcal_per_mol": 94.6}
{"bond": "C-O", "radicals_formed": "methyl radical ([CH3]) + NC(C([O])=O)C(=O)NCCl", "enthalpy_of_homolysis_kcal_per_mol": 88.9}
{"bond": "C-N", "radicals_formed": "COC(=O)[CH]C(=O)NCCl + amino radical ([NH2])", "enthalpy_of_homolysis_kcal_per_mol": 78.7}
{"bond": "C-Cl", "radicals_formed": "[CH2]NC(=O)C(N)C(=O)OC + chlorine atom ([Cl])", "enthalpy_of_homolysis_kcal_per_mol": 77.6}
{"bond": "C-C", "radicals_formed": "CO[C]=O + N[CH]C(=O)NCCl", "enthalpy_of_homolysis_kcal_per_mol": 75.5}
{"bond": "C-H", "radicals_formed": "COC(=O)[C](N)C(=O)NCCl + hydrogen atom ([H])", "enthalpy_of_homolysis_kcal_per_mol": 70.7}
{"bond": "C-C", "radicals_formed": "COC(=O)[CH]N + O=[C]NCCl", "enthalpy_of_homolysis_kcal_per_mol": 70.3}

COC(=O)C(N)C(=O)NCF

{"bond": "N-H", "radicals_formed": "COC(=O)C(N)C(=O)[N]CF + hydrogen atom ([H])", "enthalpy_of_homolysis_kcal_per_mol": 112.5}
{"bond": "C-F", "radicals_formed": "[CH2]NC(=O)C(N)C(=O)OC + fluorine atom ([F])", "enthalpy_of_homolysis_kcal_per_mol": 108.6}
{"bond": "C-N", "radicals_formed": "COC(=O)C(N)C([NH])=O + [CH2]F", "enthalpy_of_homolysis_kcal_per_mol": 104.0}
{"bond": "N-H", "radicals_formed": "COC(=O)C([NH])C(=O)NCF + hydrogen atom ([H])", "enthalpy_of_homolysis_kcal_per_mol": 102.3}
{"bond": "C-O", "radicals_formed": "methoxy radical (C[O]) + NC([C]=O)C(=O)NCF", "enthalpy_of_homolysis_kcal_per_mol": 101.6}
{"bond": "C-H", "radicals_formed": "[CH2]OC(=O)C(N)C(=O)NCF + hydrogen atom ([H])", "enthalpy_of_homolysis_kcal_per_mol": 100.2}
{"bond": "C-H", "radicals_formed": "COC(=O)C(N)C(=O)N[CH]F + hydrogen atom ([H])", "enthalpy_of_homolysis_kcal_per_mol": 98.7}
{"bond": "C-N", "radicals_formed": "COC(=O)C(N)[C]=O + [NH]CF", "enthalpy_of_homolysis_kcal_per_mol": 98.3}
{"bond": "C-N", "radicals_formed": "COC(=O)[CH]C(=O)NCF + amino radical ([NH2])", "enthalpy_of_homolysis_kcal_per_mol": 78.9}
{"bond": "C-C", "radicals_formed": "CO[C]=O + N[CH]C(=O)NCF", "enthalpy_of_homolysis_kcal_per_mol": 74.6}
{"bond": "C-H", "radicals_formed": "COC(=O)[C](N)C(=O)NCF + hydrogen atom ([H])", "enthalpy_of_homolysis_kcal_per_mol": 70.9}
{"bond": "C-C", "radicals_formed": "COC(=O)[CH]N + O=[C]NCF", "enthalpy_of_homolysis_kcal_per_mol": 69.7}

COC(=O)C(N)C(=O)NCN(C)C

{"bond": "N-H", "radicals_formed": "COC(=O)C(N)C(=O)[N]CN(C)C + hydrogen atom ([H])", "enthalpy_of_homolysis_kcal_per_mol": 111.8}
{"bond": "N-H", "radicals_formed": "COC(=O)C([NH])C(=O)NCN(C)C + hydrogen atom ([H])", "enthalpy_of_homolysis_kcal_per_mol": 101.9}
{"bond": "C-O", "radicals_formed": "methoxy radical (C[O]) + CN(C)CNC(=O)C(N)[C]=O", "enthalpy_of_homolysis_kcal_per_mol": 101.5}
{"bond": "C-N", "radicals_formed": "COC(=O)C(N)[C]=O + CN(C)C[NH]", "enthalpy_of_homolysis_kcal_per_mol": 100.4}
{"bond": "C-H", "radicals_formed": "[CH2]OC(=O)C(N)C(=O)NCN(C)C + hydrogen atom ([H])", "enthalpy_of_homolysis_kcal_per_mol": 100.0}
{"bond": "C-N", "radicals_formed": "COC(=O)C(N)C([NH])=O + [CH2]N(C)C", "enthalpy_of_homolysis_kcal_per_mol": 94.1}
{"bond": "C-H", "radicals_formed": "COC(=O)C(N)C(=O)N[CH]N(C)C + hydrogen atom ([H])", "enthalpy_of_homolysis_kcal_per_mol": 94.0}
{"bond": "C-H", "radicals_formed": "[CH2]N(C)CNC(=O)C(N)C(=O)OC + hydrogen atom ([H])", "enthalpy_of_homolysis_kcal_per_mol": 93.7}
{"bond": "C-N", "radicals_formed": "C[N]CNC(=O)C(N)C(=O)OC + methyl radical ([CH3])", "enthalpy_of_homolysis_kcal_per_mol": 81.1}
{"bond": "C-N", "radicals_formed": "COC(=O)[CH]C(=O)NCN(C)C + amino radical ([NH2])", "enthalpy_of_homolysis_kcal_per_mol": 79.0}
{"bond": "C-C", "radicals_formed": "CO[C]=O + CN(C)CNC(=O)[CH]N", "enthalpy_of_homolysis_kcal_per_mol": 76.5}
{"bond": "C-N", "radicals_formed": "[CH2]NC(=O)C(N)C(=O)OC + C[N]C", "enthalpy_of_homolysis_kcal_per_mol": 75.8}
{"bond": "C-H", "radicals_formed": "COC(=O)[C](N)C(=O)NCN(C)C + hydrogen atom ([H])", "enthalpy_of_homolysis_kcal_per_mol": 72.4}
{"bond": "C-C", "radicals_formed": "COC(=O)[CH]N + CN(C)CN[C]=O", "enthalpy_of_homolysis_kcal_per_mol": 69.0}

COC(=O)C(N)C(=O)NCNC(C)=O

{"bond": "N-H", "radicals_formed": "COC(=O)C(N)C(=O)[N]CNC(C)=O + hydrogen atom ([H])", "enthalpy_of_homolysis_kcal_per_mol": 111.1}
{"bond": "N-H", "radicals_formed": "COC(=O)C(N)C(=O)NC[N]C(C)=O + hydrogen atom ([H])", "enthalpy_of_homolysis_kcal_per_mol": 110.2}
{"bond": "N-H", "radicals_formed": "COC(=O)C([NH])C(=O)NCNC(C)=O + hydrogen atom ([H])", "enthalpy_of_homolysis_kcal_per_mol": 102.4}
{"bond": "C-N", "radicals_formed": "COC(=O)C(N)[C]=O + CC(=O)NC[NH]", "enthalpy_of_homolysis_kcal_per_mol": 101.3}
{"bond": "C-O", "radicals_formed": "methoxy radical (C[O]) + CC(=O)NCNC(=O)C(N)[C]=O", "enthalpy_of_homolysis_kcal_per_mol": 101.1}
{"bond": "C-H", "radicals_formed": "[CH2]OC(=O)C(N)C(=O)NCNC(C)=O + hydrogen atom ([H])", "enthalpy_of_homolysis_kcal_per_mol": 99.7}
{"bond": "C-N", "radicals_formed": "COC(=O)C(N)C(=O)NC[NH] + acetyl radical (C[C]=O)", "enthalpy_of_homolysis_kcal_per_mol": 99.1}
{"bond": "C-H", "radicals_formed": "[CH2]C(=O)NCNC(=O)C(N)C(=O)OC + hydrogen atom ([H])", "enthalpy_of_homolysis_kcal_per_mol": 98.3}
{"bond": "C-N", "radicals_formed": "COC(=O)C(N)C([NH])=O + [CH2]NC(C)=O", "enthalpy_of_homolysis_kcal_per_mol": 96.5}
{"bond": "C-N", "radicals_formed": "[CH2]NC(=O)C(N)C(=O)OC + CC([NH])=O", "enthalpy_of_homolysis_kcal_per_mol": 92.4}
{"bond": "C-H", "radicals_formed": "COC(=O)C(N)C(=O)N[CH]NC(C)=O + hydrogen atom ([H])", "enthalpy_of_homolysis_kcal_per_mol": 90.4}
{"bond": "C-O", "radicals_formed": "methyl radical ([CH3]) + CC(=O)NCNC(=O)C(N)C([O])=O", "enthalpy_of_homolysis_kcal_per_mol": 90.1}
{"bond": "C-C", "radicals_formed": "COC(=O)C(N)C(=O)NCN[C]=O + methyl radical ([CH3])", "enthalpy_of_homolysis_kcal_per_mol": 89.1}
{"bond": "C-N", "radicals_formed": "COC(=O)[CH]C(=O)NCNC(C)=O + amino radical ([NH2])", "enthalpy_of_homolysis_kcal_per_mol": 78.9}
{"bond": "C-C", "radicals_formed": "CO[C]=O + CC(=O)NCNC(=O)[CH]N", "enthalpy_of_homolysis_kcal_per_mol": 77.9}
{"bond": "C-H", "radicals_formed": "COC(=O)[C](N)C(=O)NCNC(C)=O + hydrogen atom ([H])", "enthalpy_of_homolysis_kcal_per_mol": 71.3}
{"bond": "C-C", "radicals_formed": "COC(=O)[CH]N + CC(=O)NCN[C]=O", "enthalpy_of_homolysis_kcal_per_mol": 69.4}

COC(=O)C(N)C(=O)NCO

{"bond": "N-H", "radicals_formed": "COC(=O)C(N)C(=O)[N]CO + hydrogen atom ([H])", "enthalpy_of_homolysis_kcal_per_mol": 112.2}
{"bond": "O-H", "radicals_formed": "COC(=O)C(N)C(=O)NC[O] + hydrogen atom ([H])", "enthalpy_of_homolysis_kcal_per_mol": 107.5}
{"bond": "N-H", "radicals_formed": "COC(=O)C([NH])C(=O)NCO + hydrogen atom ([H])", "enthalpy_of_homolysis_kcal_per_mol": 102.3}
{"bond": "C-O", "radicals_formed": "methoxy radical (C[O]) + NC([C]=O)C(=O)NCO", "enthalpy_of_homolysis_kcal_per_mol": 101.4}
{"bond": "C-N", "radicals_formed": "COC(=O)C(N)C([NH])=O + [CH2]O", "enthalpy_of_homolysis_kcal_per_mol": 101.0}
{"bond": "C-N", "radicals_formed": "COC(=O)C(N)[C]=O + [NH]CO", "enthalpy_of_homolysis_kcal_per_mol": 100.3}
{"bond": "C-H", "radicals_formed": "[CH2]OC(=O)C(N)C(=O)NCO + hydrogen atom ([H])", "enthalpy_of_homolysis_kcal_per_mol": 100.1}
{"bond": "C-O", "radicals_formed": "[CH2]NC(=O)C(N)C(=O)OC + hydroxyl radical ([OH])", "enthalpy_of_homolysis_kcal_per_mol": 92.2}
{"bond": "C-H", "radicals_formed": "COC(=O)C(N)C(=O)N[CH]O + hydrogen atom ([H])", "enthalpy_of_homolysis_kcal_per_mol": 92.0}
{"bond": "C-N", "radicals_formed": "COC(=O)[CH]C(=O)NCO + amino radical ([NH2])", "enthalpy_of_homolysis_kcal_per_mol": 78.7}
{"bond": "C-C", "radicals_formed": "CO[C]=O + N[CH]C(=O)NCO", "enthalpy_of_homolysis_kcal_per_mol": 78.2}
{"bond": "C-H", "radicals_formed": "COC(=O)[C](N)C(=O)NCO + hydrogen atom ([H])", "enthalpy_of_homolysis_kcal_per_mol": 72.6}
{"bond": "C-C", "radicals_formed": "COC(=O)[CH]N + O=[C]NCO", "enthalpy_of_homolysis_kcal_per_mol": 70.2}

COC(=O)C(N)C(=O)NCOc1ccccc1

{"bond": "C-H", "radicals_formed": "COC(=O)C(N)C(=O)NCOc1cc[c]cc1 + hydrogen atom ([H])", "enthalpy_of_homolysis_kcal_per_mol": 113.6}
{"bond": "C-H", "radicals_formed": "COC(=O)C(N)C(=O)NCOc1[c]cccc1 + hydrogen atom ([H])", "enthalpy_of_homolysis_kcal_per_mol": 113.2}
{"bond": "C-H", "radicals_formed": "COC(=O)C(N)C(=O)NCOc1c[c]ccc1 + hydrogen atom ([H])", "enthalpy_of_homolysis_kcal_per_mol": 112.6}
{"bond": "N-H", "radicals_formed": "COC(=O)C(N)C(=O)[N]COc1ccccc1 + hydrogen atom ([H])", "enthalpy_of_homolysis_kcal_per_mol": 112.0}
{"bond": "N-H", "radicals_formed": "COC(=O)C([NH])C(=O)NCOc1ccccc1 + hydrogen atom ([H])", "enthalpy_of_homolysis_kcal_per_mol": 102.5}
{"bond": "C-O", "radicals_formed": "COC(=O)C(N)C(=O)NC[O] + phenyl radical ([c]1ccccc1)", "enthalpy_of_homolysis_kcal_per_mol": 102.2}
{"bond": "C-O", "radicals_formed": "methoxy radical (C[O]) + NC([C]=O)C(=O)NCOc1ccccc1", "enthalpy_of_homolysis_kcal_per_mol": 101.4}
{"bond": "C-N", "radicals_formed": "COC(=O)C(N)C([NH])=O + [CH2]Oc1ccccc1", "enthalpy_of_homolysis_kcal_per_mol": 100.3}
{"bond": "C-H", "radicals_formed": "[CH2]OC(=O)C(N)C(=O)NCOc1ccccc1 + hydrogen atom ([H])", "enthalpy_of_homolysis_kcal_per_mol": 100.0}
{"bond": "C-N", "radicals_formed": "COC(=O)C(N)[C]=O + [NH]COc1ccccc1", "enthalpy_of_homolysis_kcal_per_mol": 99.9}
{"bond": "C-H", "radicals_formed": "COC(=O)C(N)C(=O)N[CH]Oc1ccccc1 + hydrogen atom ([H])", "enthalpy_of_homolysis_kcal_per_mol": 95.2}
{"bond": "C-O", "radicals_formed": "methyl radical ([CH3]) + NC(C([O])=O)C(=O)NCOc1ccccc1", "enthalpy_of_homolysis_kcal_per_mol": 88.8}
{"bond": "C-N", "radicals_formed": "COC(=O)[CH]C(=O)NCOc1ccccc1 + amino radical ([NH2])", "enthalpy_of_homolysis_kcal_per_mol": 81.6}
{"bond": "C-C", "radicals_formed": "CO[C]=O + N[CH]C(=O)NCOc1ccccc1", "enthalpy_of_homolysis_kcal_per_mol": 75.2}
{"bond": "C-H", "radicals_formed": "COC(=O)[C](N)C(=O)NCOc1ccccc1 + hydrogen atom ([H])", "enthalpy_of_homolysis_kcal_per_mol": 71.3}
{"bond": "C-C", "radicals_formed": "COC(=O)[CH]N + O=[C]NCOc1ccccc1", "enthalpy_of_homolysis_kcal_per_mol": 70.2}
{"bond": "C-O", "radicals_formed": "[CH2]NC(=O)C(N)C(=O)OC + phenoxy radical ([O]c1ccccc1)", "enthalpy_of_homolysis_kcal_per_mol": 63.1}

COC(=O)C(N)C(=O)NCS(C)(=O)=O

{"bond": "N-H", "radicals_formed": "COC(=O)C(N)C(=O)[N]CS(C)(=O)=O + hydrogen atom ([H])", "enthalpy_of_homolysis_kcal_per_mol": 113.8}
{"bond": "C-H", "radicals_formed": "[CH2]S(=O)(=O)CNC(=O)C(N)C(=O)OC + hydrogen atom ([H])", "enthalpy_of_homolysis_kcal_per_mol": 104.6}
{"bond": "C-N", "radicals_formed": "COC(=O)C(N)C([NH])=O + [CH2]S(C)(=O)=O", "enthalpy_of_homolysis_kcal_per_mol": 103.1}
{"bond": "N-H", "radicals_formed": "COC(=O)C([NH])C(=O)NCS(C)(=O)=O + hydrogen atom ([H])", "enthalpy_of_homolysis_kcal_per_mol": 102.8}
{"bond": "C-O", "radicals_formed": "methoxy radical (C[O]) + CS(=O)(=O)CNC(=O)C(N)[C]=O", "enthalpy_of_homolysis_kcal_per_mol": 102.2}
{"bond": "C-N", "radicals_formed": "COC(=O)C(N)[C]=O + CS(=O)(=O)C[NH]", "enthalpy_of_homolysis_kcal_per_mol": 101.3}
{"bond": "C-H", "radicals_formed": "[CH2]OC(=O)C(N)C(=O)NCS(C)(=O)=O + hydrogen atom ([H])", "enthalpy_of_homolysis_kcal_per_mol": 100.9}
{"bond": "C-H", "radicals_formed": "COC(=O)C(N)C(=O)N[CH]S(C)(=O)=O + hydrogen atom ([H])", "enthalpy_of_homolysis_kcal_per_mol": 94.1}
{"bond": "C-H", "radicals_formed": "COC(=O)[C](N)C(=O)NCS(C)(=O)=O + hydrogen atom ([H])", "enthalpy_of_homolysis_kcal_per_mol": 81.6}
{"bond": "C-N", "radicals_formed": "COC(=O)[CH]C(=O)NCS(C)(=O)=O + amino radical ([NH2])", "enthalpy_of_homolysis_kcal_per_mol": 79.7}
{"bond": "C-C", "radicals_formed": "CO[C]=O + CS(=O)(=O)CNC(=O)[CH]N", "enthalpy_of_homolysis_kcal_per_mol": 78.9}
{"bond": "C-S", "radicals_formed": "COC(=O)C(N)C(=O)NC[S](=O)=O + methyl radical ([CH3])", "enthalpy_of_homolysis_kcal_per_mol": 72.7}
{"bond": "C-C", "radicals_formed": "COC(=O)[CH]N + CS(=O)(=O)CN[C]=O", "enthalpy_of_homolysis_kcal_per_mol": 71.5}
{"bond": "C-S", "radicals_formed": "[CH2]NC(=O)C(N)C(=O)OC + C[S](=O)=O", "enthalpy_of_homolysis_kcal_per_mol": 66.0}